# Deprotonation enthalpy by substituent, calculated (gas phase, 298.15 K, ±1.9 kJ/mol)

| substituent | molecule | product | deprotonation enthalpy (kJ/mol) |
| --- | --- | --- | --- |
| carbamoyl | NC(=O)C1C=COC1 | NC(=O)[C-]1C=COC1 | 1522 |
| methylsulfonyl | CS(=O)(=O)C1C=COC1 | CS(=O)(=O)[C-]1C=COC1 | 1509 |
| acetyl | CC(=O)C1C=COC1 | CC(=O)[C-]1C=COC1 | 1487 |
| formyl | O=CC1C=COC1 | O=C[C-]1C=COC1 | 1475 |
| cyano | N#CC1C=COC1 | N#C[C-]1C=COC1 | 1512 |
| methoxycarbonyl | COC(=O)C1C=COC1 | COC(=O)[C-]1C=COC1 | 1508 |
| nitro | O=[N+]([O-])C1C=COC1 | O=[N+]([O-])[C-]1C=COC1 | 1446 |
| carboxy | O=C(O)C1C=COC1 | O=C(O)[C-]1C=COC1 | 1496 |